Acidities (computed, gas phase, 298.15 K, ±1.8 kJ/mol)

**FC(S)CBr**

ion formed: atom; deprotonation enthalpy (kJ/mol)
- FC([S-])CBr: S; 1395

**C#CC1CCC(S)CC1**

- C#CC1CCC([S-])CC1: S; 1464
- [C-]#CC1CCC(S)CC1: C; 1568